Acidities of CN(C)C1CC(Cc2ccccc2)CCC1=O, computed (isolated molecules, 298.15 K, from a machine-learned potential, ±0.6 kcal/mol)

| ion formed | atom | deprotonation enthalpy (kcal/mol) |
| --- | --- | --- |
| CN(C)[C-]1CC(Cc2ccccc2)CCC1=O | C | 360.8 |
| CN(C)C1CC(Cc2ccccc2)C[CH-]C1=O | C | 362.5 |